## Enthalpies of homolysis of CC#Cc1cccc(CC(N)=O)c1, computed (gas phase, 298.15 K, ±0.02 eV)

bond	radicals formed	enthalpy of homolysis (eV)
C-C	[CH2]c1cccc(C#CC)c1 + N[C]=O	3.289
C-H	CC#Cc1cccc([CH]C(N)=O)c1 + hydrogen atom ([H])	3.746
C-H	[CH2]C#Cc1cccc(CC(N)=O)c1 + hydrogen atom ([H])	3.838
C-N	CC#Cc1cccc(C[C]=O)c1 + amino radical ([NH2])	4.328
C-C	CC#Cc1c[c]ccc1 + [CH2]C(N)=O	4.344
C-H	CC#Cc1c[c]cc(CC(N)=O)c1 + hydrogen atom ([H])	4.894
N-H	CC#Cc1cccc(CC([NH])=O)c1 + hydrogen atom ([H])	4.895
C-H	CC#Cc1cc[c]c(CC(N)=O)c1 + hydrogen atom ([H])	4.909
C-H	CC#Cc1[c]c(CC(N)=O)ccc1 + hydrogen atom ([H])	4.939
C-H	CC#Cc1[c]ccc(CC(N)=O)c1 + hydrogen atom ([H])	4.950
C-C	methyl radical ([CH3]) + [C]#Cc1cccc(CC(N)=O)c1	5.389
C-C	[C]#CC + NC(=O)Cc1c[c]ccc1	6.053